# Computed bond dissociation enthalpy by substituent (isolated molecules, 298.15 K, from a machine-learned potential, ±2 kJ/mol)

substituent,molecule,product,bond dissociation enthalpy (kJ/mol)
acetyl,CC(=O)C(=O)Cc1ccc(N)cc1,CC(=O)C(=O)[CH]c1ccc(N)cc1 + [H],331
H,Nc1ccc(CC=O)cc1,Nc1ccc([CH]C=O)cc1 + [H],334
methylthio,CSC(=O)Cc1ccc(N)cc1,CSC(=O)[CH]c1ccc(N)cc1 + [H],340
phenyl,Nc1ccc(CC(=O)c2ccccc2)cc1,Nc1ccc([CH]C(=O)c2ccccc2)cc1 + [H],340
dimethylamino,CN(C)C(=O)Cc1ccc(N)cc1,CN(C)C(=O)[CH]c1ccc(N)cc1 + [H],355

substituent,molecule,product,bond dissociation enthalpy (kJ/mol)
cyano,N#CCOC(=O)c1cccc(CO)c1,N#C[CH]OC(=O)c1cccc(CO)c1 + [H],379
cyclopropyl,O=C(OCC1CC1)c1cccc(CO)c1,O=C(O[CH]C1CC1)c1cccc(CO)c1 + [H],401
mercapto,O=C(OCS)c1cccc(CO)c1,O=C(O[CH]S)c1cccc(CO)c1 + [H],407
hydroxy,O=C(OCO)c1cccc(CO)c1,O=C(O[CH]O)c1cccc(CO)c1 + [H],410
tert-butyl,CC(C)(C)COC(=O)c1cccc(CO)c1,CC(C)(C)[CH]OC(=O)c1cccc(CO)c1 + [H],412

substituent,molecule,product,bond dissociation enthalpy (kJ/mol)
tert-butyl,CC(C)(C)c1cccc(CCCl)c1,CC(C)(C)c1[c]c(CCCl)ccc1 + [H],465
isopropyl,CC(C)c1cccc(CCCl)c1,CC(C)c1[c]c(CCCl)ccc1 + [H],468
ethyl,CCc1cccc(CCCl)c1,CCc1[c]c(CCCl)ccc1 + [H],471
carboxy,O=C(O)c1cccc(CCCl)c1,O=C(O)c1[c]c(CCCl)ccc1 + [H],476
nitro,O=[N+]([O-])c1cccc(CCCl)c1,O=[N+]([O-])c1[c]c(CCCl)ccc1 + [H],482